**Geometry, calculated (gas phase, Å, at the energy minimum)**

**CC(C)(C)[C@H]1C[C@@H](Cl)CCCC[C@]1(NC(=O)c1ncsn1)B(O)O, C15H25BClN3O3S**

49
CC(C)(C)[C@H]1C[C@@H](Cl)CCCC[C@]1(NC(=O)c1ncsn1)B(O)O C15H25BClN3O3S
H 2.987 2.431 -2.242
H -4.333 -0.438 0.070
C 0.373 -0.952 -0.294
H -1.494 0.130 2.269
H -1.245 -0.721 -1.621
N 1.164 1.000 3.267
H -3.491 -0.959 -1.392
H -1.363 -2.219 1.386
C -0.371 1.610 -2.379
C -0.793 1.250 -0.945
C 1.799 -0.894 1.780
C -2.233 0.398 1.513
H 3.327 0.565 -0.906
C -2.234 -1.961 0.781
B 0.284 -2.541 -0.527
H 1.618 -3.063 0.771
Cl -1.740 2.467 -3.196
H -3.502 0.744 -0.937
C 2.175 1.702 -2.291
H -0.314 -3.878 -1.775
H -2.313 -2.667 -0.043
N 0.720 -0.533 1.073
H 1.070 2.426 4.818
H -3.114 -2.086 1.415
H 1.932 1.291 -0.181
H 2.351 1.111 -3.193
H -2.109 1.452 1.268
C 2.003 -0.052 3.009
C -0.961 -0.255 -0.675
H 1.189 -0.699 -2.273
H -0.242 0.715 -2.984
H -0.079 1.691 -0.247
C -2.179 -0.517 0.280
S 2.920 0.797 5.042
H -3.210 0.290 1.985
C 1.555 1.569 4.378
H 0.792 3.264 -1.699
C 1.555 -0.584 -1.252
N 2.989 -0.310 3.837
C -3.449 -0.272 -0.546
H 0.892 2.983 -3.426
O -0.429 -2.937 -1.626
C 2.271 0.773 -1.079
H 2.311 -1.361 -1.124
O 0.964 -3.472 0.175
H 0.247 0.280 1.437
C 0.871 2.483 -2.459
H -1.732 1.759 -0.754
O 2.570 -1.809 1.510

Rotational constants (GHz): 0.275, 0.138, 0.127

**CC(C)(C)[C@H]1C[C@@H](Cl)CCCC[C@@]1(NC(=O)c1ncsn1)B(O)O, C15H25BClN3O3S**

49
CC(C)(C)[C@H]1C[C@@H](Cl)CCCC[C@@]1(NC(=O)c1ncsn1)B(O)O C15H25BClN3O3S
C -1.382 -3.168 2.100
C 1.540 -0.092 2.321
H 0.816 1.432 -1.770
H 2.326 0.196 3.021
H 0.194 -0.010 -3.065
H 3.212 0.289 0.282
C -0.850 -0.255 -2.873
C -1.325 2.306 -2.810
C 2.796 1.217 0.663
S -2.408 -4.471 3.816
H 0.988 -3.172 -0.768
H 1.767 2.512 2.785
H -2.610 -2.265 4.920
C 0.271 0.755 0.211
C 1.015 2.292 2.026
C 1.403 1.014 1.269
H 3.462 1.587 1.444
C -0.692 -2.791 0.817
H 0.628 -0.231 2.904
H -1.340 -1.797 -1.467
C 0.103 -0.680 -0.381
C -1.748 0.915 -3.283
O 1.702 -2.614 -1.139
C -1.064 -0.744 -1.422
H -0.727 -0.968 1.556
B 1.404 -1.302 -1.100
N -1.686 -2.207 3.026
H 1.823 -1.049 1.884
H -2.762 0.714 -2.926
Cl -1.203 4.103 -0.778
H -1.080 -1.090 -3.536
C 0.302 1.823 -0.897
N -1.689 -4.421 2.345
H -0.664 0.922 0.769
C -2.265 -2.789 4.043
H 0.899 2.667 -0.567
H -2.111 3.013 -3.073
N -0.401 -1.489 0.755
H 2.802 1.941 -0.150
H 0.054 2.168 2.530
H 2.891 -0.940 -2.259
H -0.419 2.627 -3.330
C -1.069 2.378 -1.314
O 2.205 -0.443 -1.805
H -1.876 1.889 -0.774
O -0.440 -3.646 -0.029
H -1.810 0.946 -4.372
H 0.937 3.161 1.374
H -1.921 -0.233 -0.975

Rotational constants (GHz): 0.299, 0.123, 0.118

**CC(C)(C)[C@H]1C[C@](N)(OC(F)(F)F)[C@@H](CCO)CN1CNO, C13H26F3N3O3**

48
CC(C)(C)[C@H]1C[C@](N)(OC(F)(F)F)[C@@H](CCO)CN1CNO C13H26F3N3O3
H -1.481 -1.756 -2.956
C 0.599 -1.209 0.467
H 2.367 0.199 2.758
H -2.628 4.479 0.802
H 1.057 0.854 0.824
H 0.723 2.181 2.870
C -0.064 1.487 3.174
C -0.917 -0.841 3.098
H -3.040 1.997 0.508
O 1.961 -1.022 -1.657
C 2.762 -0.029 -1.286
H -2.337 0.451 -1.084
H -1.814 -0.067 -3.278
H -1.012 -0.774 4.183
H 1.561 -0.283 4.252
C -1.512 -0.112 -0.644
H -0.719 -1.885 2.853
H 1.734 -1.442 2.943
O 0.918 -1.798 -4.191
O -2.555 3.839 0.092
H -0.211 2.567 0.721
H -0.620 -0.915 -5.140
H -1.003 2.297 -0.836
C -0.054 -0.761 -4.223
N -1.014 0.647 0.499
H 0.887 -3.294 -0.889
C -1.048 2.067 0.239
F 2.182 1.184 -1.308
H -0.069 1.453 4.264
C -0.426 -0.343 -1.698
H -1.868 -0.551 2.653
H -1.024 1.879 2.841
C 0.198 0.086 2.620
H -1.926 -1.069 -0.319
N -2.288 2.615 0.800
H -0.138 -1.935 0.805
N 0.301 -2.652 -1.405
C 0.580 -1.311 -1.061
H 0.074 0.615 -1.843
H 0.435 0.215 -4.295
H 0.402 -2.818 -2.399
C -1.014 -0.774 -3.040
F 3.265 -0.177 -0.052
F 3.789 0.011 -2.129
C 0.254 0.151 1.070
H 1.568 -1.543 0.826
H 1.621 -1.521 -3.595
C 1.545 -0.392 3.167

Rotational constants (GHz): 0.346, 0.219, 0.182

**CC(C)(C)[C@H]1C[C@@](N)(OC(F)(F)F)[C@@H](CCO)CN1CNO, C13H26F3N3O3**

48
CC(C)(C)[C@H]1C[C@@](N)(OC(F)(F)F)[C@@H](CCO)CN1CNO C13H26F3N3O3
H 2.512 3.245 -0.975
H 2.701 1.356 0.118
F -4.404 -0.535 1.178
H 3.352 -0.220 -2.850
C -1.889 -0.387 0.022
C -0.549 1.526 0.783
H 1.020 -0.168 1.833
H -0.446 -1.510 3.819
H 2.005 0.910 -3.017
H 3.001 -0.620 0.311
H 0.071 0.756 -1.670
H -0.488 -1.988 2.135
H 0.594 -1.266 -3.233
F -4.250 -2.678 1.375
H -3.449 0.730 -0.673
C 2.566 -1.311 -0.410
O 0.962 -0.611 2.700
H 1.317 4.301 0.593
H 3.385 -1.853 -0.885
N -2.590 0.309 -0.995
H 0.817 -2.537 -2.020
H -1.281 0.712 3.292
C 2.608 0.355 -2.298
O -2.577 -1.631 0.498
H -2.770 -0.262 -1.807
H -2.390 -0.574 2.866
H 1.814 2.295 1.310
H 1.975 -2.031 0.153
H -0.302 2.158 1.638
F -4.532 -1.789 -0.561
H 3.154 1.076 -1.698
H -0.890 -1.500 -1.454
H -2.545 1.163 1.310
H -0.197 -1.682 0.146
C -0.346 -1.132 2.802
C -1.447 -0.103 2.582
C 1.732 -0.611 -1.485
C -0.604 -0.957 -0.556
C 1.287 -1.679 -2.497
O 0.867 4.006 -0.210
H -0.930 2.175 -0.009
C -1.645 0.550 1.204
H 2.161 -2.044 -3.035
C 1.757 1.854 0.307
N 1.600 2.890 -0.708
C -3.897 -1.648 0.616
C 0.465 0.088 -0.893
N 0.694 0.869 0.347

Rotational constants (GHz): 0.419, 0.184, 0.173

**CC(C)(C)[C@H]1C[C@H](N)[C@H]2CCCCC[C@H]21, C14H27N**

42
CC(C)(C)[C@H]1C[C@H](N)[C@H]2CCCCC[C@H]21 C14H27N
H -0.182 -1.574 2.381
H -2.238 0.043 1.870
H -1.557 -3.516 -0.483
C 0.297 0.949 1.205
C -2.275 -2.810 -0.065
C -1.557 -1.680 0.683
C -1.416 0.047 -1.276
C -2.639 -0.818 1.341
H -0.217 1.832 0.814
H 2.139 2.021 -2.214
H 0.104 -2.933 1.293
H 1.091 2.647 -0.968
C -0.284 0.627 -2.127
H 1.313 1.837 2.877
H 2.129 0.450 2.190
H -1.269 -2.962 2.401
C 0.535 -0.089 0.104
C 1.581 1.362 1.930
H -2.934 -3.356 0.612
C 2.511 2.308 1.179
H -0.263 -1.694 -0.994
C -0.690 -0.920 -0.344
H -0.476 1.681 -2.360
H 3.400 0.859 -0.160
C -0.672 -2.318 1.753
C 2.933 1.847 -0.213
H 0.709 0.110 -3.842
N -0.123 -0.180 -3.341
H 3.702 2.531 -0.578
H -3.350 -0.453 0.599
H 1.628 -0.239 -1.727
H -0.365 0.522 1.955
H -3.195 -1.421 2.061
C 1.770 1.822 -1.204
C 0.991 0.512 -1.251
H 2.020 3.281 1.078
H -2.179 -0.427 -1.895
H 3.400 2.474 1.790
H 1.309 -0.767 0.475
H -2.882 -2.420 -0.882
H -1.896 0.840 -0.699
H -0.903 -0.024 -3.968

Rotational constants (GHz): 0.827, 0.465, 0.340

**CC(C)(C)[C@H]1C[C@H](N)[C@H]2CCCCC[C@@H]21, C14H27N**

42
CC(C)(C)[C@H]1C[C@H](N)[C@H]2CCCCC[C@@H]21 C14H27N
H 1.274 -3.908 1.808
H 0.431 0.101 -2.483
H -2.157 2.726 -0.344
H 2.026 1.879 -2.868
H 0.296 -1.860 -1.020
C 0.476 -1.363 2.394
C 1.055 0.427 -1.644
C 0.255 0.198 -0.362
C -1.521 -1.458 0.077
H -3.718 -0.081 -0.674
H -0.389 4.249 -0.355
H -1.810 -2.201 0.818
H 2.569 -0.611 0.762
C -1.135 0.851 -0.412
H -0.567 -1.563 2.640
H -1.783 0.131 1.493
C -1.214 2.311 0.022
H -3.766 0.985 0.554
C 0.460 2.942 -1.847
C 0.003 -1.320 -0.114
C -0.063 3.211 -0.435
H 2.637 -2.093 -0.197
H -0.394 -3.713 1.276
H -1.991 -1.751 -0.866
C -2.015 -0.067 0.442
H -0.367 2.689 -2.518
C 0.639 -3.449 1.049
H -1.268 2.350 1.115
H 0.776 3.107 0.259
H 1.929 -0.229 -1.641
C 1.532 1.853 -1.894
C 2.334 -1.675 0.765
C 0.849 -1.934 1.026
H 0.896 -3.888 0.083
H 0.636 -0.285 2.439
H -1.499 0.765 -1.445
H 2.300 2.107 -1.156
H 0.900 3.861 -2.238
H 1.094 -1.821 3.168
H 2.939 -2.146 1.541
N -3.458 0.055 0.297
H 0.809 0.619 0.484

Rotational constants (GHz): 0.799, 0.472, 0.353